Calculated effects of one substituent (isolated molecules, 298.15 K, machine-learned potential, ±0.5 kcal/mol)

Bond dissociation enthalpy:

{"substituent": "isopropyl", "molecule": "C=CCC(=O)Nc1cccc(C(C)C)c1", "product": "C=CCC(=O)Nc1[c]ccc(C(C)C)c1 + [H]", "bond_dissociation_enthalpy_kcal_per_mol": 113.0}
{"substituent": "H", "molecule": "C=CCC(=O)Nc1ccccc1", "product": "C=CCC(=O)Nc1[c]cccc1 + [H]", "bond_dissociation_enthalpy_kcal_per_mol": 113.0}
{"substituent": "formyl", "molecule": "C=CCC(=O)Nc1cccc(C=O)c1", "product": "C=CCC(=O)Nc1[c]ccc(C=O)c1 + [H]", "bond_dissociation_enthalpy_kcal_per_mol": 113.2}
{"substituent": "carbamoyl", "molecule": "C=CCC(=O)Nc1cccc(C(N)=O)c1", "product": "C=CCC(=O)Nc1[c]ccc(C(N)=O)c1 + [H]", "bond_dissociation_enthalpy_kcal_per_mol": 113.3}
{"substituent": "ethyl", "molecule": "C=CCC(=O)Nc1cccc(CC)c1", "product": "C=CCC(=O)Nc1[c]ccc(CC)c1 + [H]", "bond_dissociation_enthalpy_kcal_per_mol": 113.3}
{"substituent": "tert-butyl", "molecule": "C=CCC(=O)Nc1cccc(C(C)(C)C)c1", "product": "C=CCC(=O)Nc1[c]ccc(C(C)(C)C)c1 + [H]", "bond_dissociation_enthalpy_kcal_per_mol": 113.4}
{"substituent": "methyl", "molecule": "C=CCC(=O)Nc1cccc(C)c1", "product": "C=CCC(=O)Nc1[c]ccc(C)c1 + [H]", "bond_dissociation_enthalpy_kcal_per_mol": 113.4}
{"substituent": "acetyl", "molecule": "C=CCC(=O)Nc1cccc(C(C)=O)c1", "product": "C=CCC(=O)Nc1[c]ccc(C(C)=O)c1 + [H]", "bond_dissociation_enthalpy_kcal_per_mol": 113.4}
{"substituent": "vinyl", "molecule": "C=CCC(=O)Nc1cccc(C=C)c1", "product": "C=CCC(=O)Nc1[c]ccc(C=C)c1 + [H]", "bond_dissociation_enthalpy_kcal_per_mol": 113.4}
{"substituent": "hydroxymethyl", "molecule": "C=CCC(=O)Nc1cccc(CO)c1", "product": "C=CCC(=O)Nc1[c]ccc(CO)c1 + [H]", "bond_dissociation_enthalpy_kcal_per_mol": 113.4}
{"substituent": "phenyl", "molecule": "C=CCC(=O)Nc1cccc(-c2ccccc2)c1", "product": "C=CCC(=O)Nc1[c]ccc(-c2ccccc2)c1 + [H]", "bond_dissociation_enthalpy_kcal_per_mol": 113.4}
{"substituent": "carboxy", "molecule": "C=CCC(=O)Nc1cccc(C(=O)O)c1", "product": "C=CCC(=O)Nc1[c]ccc(C(=O)O)c1 + [H]", "bond_dissociation_enthalpy_kcal_per_mol": 113.5}
{"substituent": "methoxycarbonyl", "molecule": "C=CCC(=O)Nc1cccc(C(=O)OC)c1", "product": "C=CCC(=O)Nc1[c]ccc(C(=O)OC)c1 + [H]", "bond_dissociation_enthalpy_kcal_per_mol": 113.5}
{"substituent": "methylsulfonyl", "molecule": "C=CCC(=O)Nc1cccc(S(C)(=O)=O)c1", "product": "C=CCC(=O)Nc1[c]ccc(S(C)(=O)=O)c1 + [H]", "bond_dissociation_enthalpy_kcal_per_mol": 113.5}
{"substituent": "cyano", "molecule": "C=CCC(=O)Nc1cccc(C#N)c1", "product": "C=CCC(=O)Nc1[c]ccc(C#N)c1 + [H]", "bond_dissociation_enthalpy_kcal_per_mol": 113.6}
{"substituent": "aminomethyl", "molecule": "C=CCC(=O)Nc1cccc(CN)c1", "product": "C=CCC(=O)Nc1[c]ccc(CN)c1 + [H]", "bond_dissociation_enthalpy_kcal_per_mol": 113.7}
{"substituent": "ethynyl", "molecule": "C#Cc1cccc(NC(=O)CC=C)c1", "product": "C#Cc1cc[c]c(NC(=O)CC=C)c1 + [H]", "bond_dissociation_enthalpy_kcal_per_mol": 113.7}
{"substituent": "trifluoromethyl", "molecule": "C=CCC(=O)Nc1cccc(C(F)(F)F)c1", "product": "C=CCC(=O)Nc1[c]ccc(C(F)(F)F)c1 + [H]", "bond_dissociation_enthalpy_kcal_per_mol": 113.7}
{"substituent": "nitro", "molecule": "C=CCC(=O)Nc1cccc([N+](=O)[O-])c1", "product": "C=CCC(=O)Nc1[c]ccc([N+](=O)[O-])c1 + [H]", "bond_dissociation_enthalpy_kcal_per_mol": 113.8}
{"substituent": "acetoxy", "molecule": "C=CCC(=O)Nc1cccc(OC(C)=O)c1", "product": "C=CCC(=O)Nc1[c]ccc(OC(C)=O)c1 + [H]", "bond_dissociation_enthalpy_kcal_per_mol": 113.8}
{"substituent": "mercapto", "molecule": "C=CCC(=O)Nc1cccc(S)c1", "product": "C=CCC(=O)Nc1[c]ccc(S)c1 + [H]", "bond_dissociation_enthalpy_kcal_per_mol": 113.8}
{"substituent": "bromo", "molecule": "C=CCC(=O)Nc1cccc(Br)c1", "product": "C=CCC(=O)Nc1[c]ccc(Br)c1 + [H]", "bond_dissociation_enthalpy_kcal_per_mol": 113.8}
{"substituent": "acetamido", "molecule": "C=CCC(=O)Nc1cccc(NC(C)=O)c1", "product": "C=CCC(=O)Nc1[c]ccc(NC(C)=O)c1 + [H]", "bond_dissociation_enthalpy_kcal_per_mol": 113.8}
{"substituent": "chloro", "molecule": "C=CCC(=O)Nc1cccc(Cl)c1", "product": "C=CCC(=O)Nc1[c]ccc(Cl)c1 + [H]", "bond_dissociation_enthalpy_kcal_per_mol": 113.9}
{"substituent": "cyclopropyl", "molecule": "C=CCC(=O)Nc1cccc(C2CC2)c1", "product": "C=CCC(=O)Nc1[c]ccc(C2CC2)c1 + [H]", "bond_dissociation_enthalpy_kcal_per_mol": 113.9}
{"substituent": "methylthio", "molecule": "C=CCC(=O)Nc1cccc(SC)c1", "product": "C=CCC(=O)Nc1[c]ccc(SC)c1 + [H]", "bond_dissociation_enthalpy_kcal_per_mol": 113.9}
{"substituent": "fluoro", "molecule": "C=CCC(=O)Nc1cccc(F)c1", "product": "C=CCC(=O)Nc1[c]ccc(F)c1 + [H]", "bond_dissociation_enthalpy_kcal_per_mol": 114.1}
{"substituent": "amino", "molecule": "C=CCC(=O)Nc1cccc(N)c1", "product": "C=CCC(=O)Nc1[c]ccc(N)c1 + [H]", "bond_dissociation_enthalpy_kcal_per_mol": 114.2}
{"substituent": "hydroxy", "molecule": "C=CCC(=O)Nc1cccc(O)c1", "product": "C=CCC(=O)Nc1[c]ccc(O)c1 + [H]", "bond_dissociation_enthalpy_kcal_per_mol": 114.2}
{"substituent": "methoxy", "molecule": "C=CCC(=O)Nc1cccc(OC)c1", "product": "C=CCC(=O)Nc1[c]ccc(OC)c1 + [H]", "bond_dissociation_enthalpy_kcal_per_mol": 114.2}
{"substituent": "dimethylamino", "molecule": "C=CCC(=O)Nc1cccc(N(C)C)c1", "product": "C=CCC(=O)Nc1[c]ccc(N(C)C)c1 + [H]", "bond_dissociation_enthalpy_kcal_per_mol": 114.2}

{"substituent": "formyl", "molecule": "O=CC(O)C(=O)OCCl", "product": "O=[C]C(O)C=O + [O]CCl", "bond_dissociation_enthalpy_kcal_per_mol": 95.2}
{"substituent": "acetyl", "molecule": "CC(=O)C(O)C(=O)OCCl", "product": "CC(=O)C(O)[C]=O + [O]CCl", "bond_dissociation_enthalpy_kcal_per_mol": 95.5}
{"substituent": "methoxycarbonyl", "molecule": "COC(=O)C(O)C(=O)OCCl", "product": "COC(=O)C(O)[C]=O + [O]CCl", "bond_dissociation_enthalpy_kcal_per_mol": 95.8}
{"substituent": "acetoxy", "molecule": "CC(=O)OC(O)C(=O)OCCl", "product": "CC(=O)OC(O)[C]=O + [O]CCl", "bond_dissociation_enthalpy_kcal_per_mol": 96.0}
{"substituent": "carboxy", "molecule": "O=C(O)C(O)C(=O)OCCl", "product": "O=[C]C(O)C(=O)O + [O]CCl", "bond_dissociation_enthalpy_kcal_per_mol": 96.1}
{"substituent": "acetamido", "molecule": "CC(=O)NC(O)C(=O)OCCl", "product": "CC(=O)NC(O)[C]=O + [O]CCl", "bond_dissociation_enthalpy_kcal_per_mol": 96.2}
{"substituent": "hydroxy", "molecule": "O=C(OCCl)C(O)O", "product": "O=[C]C(O)O + [O]CCl", "bond_dissociation_enthalpy_kcal_per_mol": 96.3}
{"substituent": "isopropyl", "molecule": "CC(C)C(O)C(=O)OCCl", "product": "CC(C)C(O)[C]=O + [O]CCl", "bond_dissociation_enthalpy_kcal_per_mol": 96.3}
{"substituent": "carbamoyl", "molecule": "NC(=O)C(O)C(=O)OCCl", "product": "NC(=O)C(O)[C]=O + [O]CCl", "bond_dissociation_enthalpy_kcal_per_mol": 96.3}
{"substituent": "tert-butyl", "molecule": "CC(C)(C)C(O)C(=O)OCCl", "product": "CC(C)(C)C(O)[C]=O + [O]CCl", "bond_dissociation_enthalpy_kcal_per_mol": 96.5}
{"substituent": "mercapto", "molecule": "O=C(OCCl)C(O)S", "product": "O=[C]C(O)S + [O]CCl", "bond_dissociation_enthalpy_kcal_per_mol": 96.7}
{"substituent": "ethynyl", "molecule": "C#CC(O)C(=O)OCCl", "product": "C#CC(O)[C]=O + [O]CCl", "bond_dissociation_enthalpy_kcal_per_mol": 97.0}
{"substituent": "dimethylamino", "molecule": "CN(C)C(O)C(=O)OCCl", "product": "CN(C)C(O)[C]=O + [O]CCl", "bond_dissociation_enthalpy_kcal_per_mol": 97.0}
{"substituent": "nitro", "molecule": "O=C(OCCl)C(O)[N+](=O)[O-]", "product": "O=[C]C(O)[N+](=O)[O-] + [O]CCl", "bond_dissociation_enthalpy_kcal_per_mol": 97.2}
{"substituent": "methyl", "molecule": "CC(O)C(=O)OCCl", "product": "CC(O)[C]=O + [O]CCl", "bond_dissociation_enthalpy_kcal_per_mol": 97.2}
{"substituent": "amino", "molecule": "NC(O)C(=O)OCCl", "product": "NC(O)[C]=O + [O]CCl", "bond_dissociation_enthalpy_kcal_per_mol": 97.3}
{"substituent": "fluoro", "molecule": "O=C(OCCl)C(O)F", "product": "O=[C]C(O)F + [O]CCl", "bond_dissociation_enthalpy_kcal_per_mol": 97.3}
{"substituent": "H", "molecule": "O=C(CO)OCCl", "product": "O=[C]CO + [O]CCl", "bond_dissociation_enthalpy_kcal_per_mol": 97.4}
{"substituent": "methylthio", "molecule": "CSC(O)C(=O)OCCl", "product": "CSC(O)[C]=O + [O]CCl", "bond_dissociation_enthalpy_kcal_per_mol": 97.5}
{"substituent": "trifluoromethyl", "molecule": "O=C(OCCl)C(O)C(F)(F)F", "product": "O=[C]C(O)C(F)(F)F + [O]CCl", "bond_dissociation_enthalpy_kcal_per_mol": 97.6}
{"substituent": "bromo", "molecule": "O=C(OCCl)C(O)Br", "product": "O=[C]C(O)Br + [O]CCl", "bond_dissociation_enthalpy_kcal_per_mol": 97.7}
{"substituent": "aminomethyl", "molecule": "NCC(O)C(=O)OCCl", "product": "NCC(O)[C]=O + [O]CCl", "bond_dissociation_enthalpy_kcal_per_mol": 97.7}
{"substituent": "ethyl", "molecule": "CCC(O)C(=O)OCCl", "product": "CCC(O)[C]=O + [O]CCl", "bond_dissociation_enthalpy_kcal_per_mol": 97.7}
{"substituent": "chloro", "molecule": "O=C(OCCl)C(O)Cl", "product": "O=[C]C(O)Cl + [O]CCl", "bond_dissociation_enthalpy_kcal_per_mol": 97.8}
{"substituent": "cyclopropyl", "molecule": "O=C(OCCl)C(O)C1CC1", "product": "O=[C]C(O)C1CC1 + [O]CCl", "bond_dissociation_enthalpy_kcal_per_mol": 97.8}
{"substituent": "phenyl", "molecule": "O=C(OCCl)C(O)c1ccccc1", "product": "O=[C]C(O)c1ccccc1 + [O]CCl", "bond_dissociation_enthalpy_kcal_per_mol": 97.8}
{"substituent": "methoxy", "molecule": "COC(O)C(=O)OCCl", "product": "COC(O)[C]=O + [O]CCl", "bond_dissociation_enthalpy_kcal_per_mol": 97.8}
{"substituent": "benzyl", "molecule": "O=C(OCCl)C(O)Cc1ccccc1", "product": "O=[C]C(O)Cc1ccccc1 + [O]CCl", "bond_dissociation_enthalpy_kcal_per_mol": 98.0}
{"substituent": "cyano", "molecule": "N#CC(O)C(=O)OCCl", "product": "N#CC(O)[C]=O + [O]CCl", "bond_dissociation_enthalpy_kcal_per_mol": 98.1}
{"substituent": "methylsulfonyl", "molecule": "CS(=O)(=O)C(O)C(=O)OCCl", "product": "CS(=O)(=O)C(O)[C]=O + [O]CCl", "bond_dissociation_enthalpy_kcal_per_mol": 98.2}
{"substituent": "hydroxymethyl", "molecule": "O=C(OCCl)C(O)CO", "product": "O=[C]C(O)CO + [O]CCl", "bond_dissociation_enthalpy_kcal_per_mol": 98.3}

Proton affinity:

{"substituent": "cyano", "molecule": "N#CCC(N)CS", "product": "N#CCC([NH3+])CS", "proton_affinity_kcal_per_mol": 212.0}
{"substituent": "nitro", "molecule": "NC(CS)C[N+](=O)[O-]", "product": "[NH3+]C(CS)C[N+](=O)[O-]", "proton_affinity_kcal_per_mol": 214.3}
{"substituent": "trifluoromethyl", "molecule": "NC(CS)CC(F)(F)F", "product": "[NH3+]C(CS)CC(F)(F)F", "proton_affinity_kcal_per_mol": 215.6}
{"substituent": "fluoro", "molecule": "NC(CF)CS", "product": "[NH3+]C(CF)CS", "proton_affinity_kcal_per_mol": 216.6}
{"substituent": "chloro", "molecule": "NC(CS)CCl", "product": "[NH3+]C(CS)CCl", "proton_affinity_kcal_per_mol": 217.1}
{"substituent": "bromo", "molecule": "NC(CS)CBr", "product": "[NH3+]C(CS)CBr", "proton_affinity_kcal_per_mol": 217.2}
{"substituent": "H", "molecule": "CC(N)CS", "product": "CC([NH3+])CS", "proton_affinity_kcal_per_mol": 219.9}
{"substituent": "mercapto", "molecule": "NC(CS)CS", "product": "[NH3+]C(CS)CS", "proton_affinity_kcal_per_mol": 221.2}
{"substituent": "methyl", "molecule": "CCC(N)CS", "product": "CCC([NH3+])CS", "proton_affinity_kcal_per_mol": 222.0}
{"substituent": "ethynyl", "molecule": "C#CCC(N)CS", "product": "C#CCC([NH3+])CS", "proton_affinity_kcal_per_mol": 222.2}
{"substituent": "vinyl", "molecule": "C=CCC(N)CS", "product": "C=CCC([NH3+])CS", "proton_affinity_kcal_per_mol": 222.3}
{"substituent": "methylthio", "molecule": "CSCC(N)CS", "product": "CSCC([NH3+])CS", "proton_affinity_kcal_per_mol": 222.3}
{"substituent": "hydroxy", "molecule": "NC(CO)CS", "product": "[NH3+]C(CO)CS", "proton_affinity_kcal_per_mol": 222.5}
{"substituent": "methylsulfonyl", "molecule": "CS(=O)(=O)CC(N)CS", "product": "CS(=O)(=O)CC([NH3+])CS", "proton_affinity_kcal_per_mol": 222.6}
{"substituent": "ethyl", "molecule": "CCCC(N)CS", "product": "CCCC([NH3+])CS", "proton_affinity_kcal_per_mol": 223.0}
{"substituent": "formyl", "molecule": "NC(CS)CC=O", "product": "[NH3+]C(CS)CC=O", "proton_affinity_kcal_per_mol": 223.1}
{"substituent": "isopropyl", "molecule": "CC(C)CC(N)CS", "product": "CC(C)CC([NH3+])CS", "proton_affinity_kcal_per_mol": 223.6}
{"substituent": "carboxy", "molecule": "NC(CS)CC(=O)O", "product": "[NH3+]C(CS)CC(=O)O", "proton_affinity_kcal_per_mol": 223.7}
{"substituent": "cyclopropyl", "molecule": "NC(CS)CC1CC1", "product": "[NH3+]C(CS)CC1CC1", "proton_affinity_kcal_per_mol": 224.0}
{"substituent": "phenyl", "molecule": "NC(CS)Cc1ccccc1", "product": "[NH3+]C(CS)Cc1ccccc1", "proton_affinity_kcal_per_mol": 225.2}
{"substituent": "acetoxy", "molecule": "CC(=O)OCC(N)CS", "product": "CC(=O)OCC([NH3+])CS", "proton_affinity_kcal_per_mol": 225.9}
{"substituent": "methoxy", "molecule": "COCC(N)CS", "product": "COCC([NH3+])CS", "proton_affinity_kcal_per_mol": 226.0}
{"substituent": "tert-butyl", "molecule": "CC(C)(C)CC(N)CS", "product": "CC(C)(C)CC([NH3+])CS", "proton_affinity_kcal_per_mol": 226.2}
{"substituent": "methoxycarbonyl", "molecule": "COC(=O)CC(N)CS", "product": "COC(=O)CC([NH3+])CS", "proton_affinity_kcal_per_mol": 227.1}
{"substituent": "acetyl", "molecule": "CC(=O)CC(N)CS", "product": "CC(=O)CC([NH3+])CS", "proton_affinity_kcal_per_mol": 227.6}
{"substituent": "amino", "molecule": "NCC(N)CS", "product": "NCC([NH3+])CS", "proton_affinity_kcal_per_mol": 228.4}
{"substituent": "hydroxymethyl", "molecule": "NC(CS)CCO", "product": "[NH3+]C(CS)CCO", "proton_affinity_kcal_per_mol": 228.4}
{"substituent": "dimethylamino", "molecule": "CN(C)CC(N)CS", "product": "CN(C)CC([NH3+])CS", "proton_affinity_kcal_per_mol": 229.2}
{"substituent": "carbamoyl", "molecule": "NC(=O)CC(N)CS", "product": "NC(=O)CC([NH3+])CS", "proton_affinity_kcal_per_mol": 229.9}
{"substituent": "benzyl", "molecule": "NC(CS)CCc1ccccc1", "product": "[NH3+]C(CS)CCc1ccccc1", "proton_affinity_kcal_per_mol": 230.3}
{"substituent": "acetamido", "molecule": "CC(=O)NCC(N)CS", "product": "CC(=O)NCC([NH3+])CS", "proton_affinity_kcal_per_mol": 231.7}
{"substituent": "aminomethyl", "molecule": "NCCC(N)CS", "product": "NCCC([NH3+])CS", "proton_affinity_kcal_per_mol": 235.6}